Calculated enthalpies of isomers (isolated molecules, 298.15 K)

**C11H8BrClO (±1 kJ/mol)**

| isomer | enthalpy above the lowest of these (kJ/mol) |
| --- | --- |
| C=C/C=C(/C(=O)Br)c1ccc(Cl)cc1 | 0 |
| C=C/C=C(\C(=O)Br)c1ccc(Cl)cc1 | 5 |

**C10H16S2 (±0.9 kJ/mol)**

| isomer | enthalpy above the lowest of these (kJ/mol) |
| --- | --- |
| C1C[C@@H]2CC[C@H]3SCC[C@@]23CS1 | 0 |
| C1C[C@@H]2CC[C@@H]3SCC[C@]23CS1 | 1 |
| C1C[C@@H]2CC[C@@H]3SCC[C@@]23CS1 | 32 |
| C1C[C@@H]2CC[C@H]3SCC[C@]23CS1 | 115 |

**C7H12BNO4 (±1 kJ/mol)**

| isomer | enthalpy above the lowest of these (kJ/mol) |
| --- | --- |
| C=C[C@@H](NC(C)=O)O/C=C\B(O)O | 0 |
| C=C[C@@H](NC(C)=O)O/C=C/B(O)O | 6 |

**C15H23N7O2 (±1.4 kJ/mol)**

| isomer | enthalpy above the lowest of these (kJ/mol) |
| --- | --- |
| CNCC(=O)[C@@H]1[C@@H]2CCN[C@@H]2C[C@H]1/C=C(\NC(C)=O)n1ncnn1 | 0 |
| CNCC(=O)[C@@H]1[C@@H]2CCN[C@@H]2C[C@@H]1/C=C(/NC(C)=O)n1ncnn1 | 10 |
| CNCC(=O)[C@@H]1[C@@H]2CCN[C@@H]2C[C@@H]1/C=C(\NC(C)=O)n1ncnn1 | 10 |
| CNCC(=O)[C@@H]1[C@@H]2CCN[C@H]2C[C@H]1/C=C(\NC(C)=O)n1ncnn1 | 35 |

**C10H11NO2 (±1 kJ/mol)**

| isomer | enthalpy above the lowest of these (kJ/mol) |
| --- | --- |
| O=[N+]([O-])C/C=C/Cc1ccccc1 | 0 |
| O=[N+]([O-])C/C=C\Cc1ccccc1 | 4 |

**C12H16N2O2 (±3 kJ/mol)**

| isomer | enthalpy above the lowest of these (kJ/mol) |
| --- | --- |
| CC(C)(C)c1cccc(C(N)=O)c1/C=N/O | 0 |
| O=C(Oc1ccccc1)[C@@H]1CCCNNC1 | 3 |
| CC(C)N(OC=O)c1ccc2c(n1)CCC2 | 10 |
| COCCC(=O)c1cnnc2c1CCCC2 | 38 |
| CC(C)(C/C=N/O)c1ccccc1/C=N/O | 209 |